**Calculated reaction energies (gas phase, 298.15 K, machine-learned potential, ±0.8 kcal/mol)**

| reaction | type | ΔH (kcal/mol) | ΔG (kcal/mol) |
| --- | --- | --- | --- |
| O=[N+]([O-])c1ccc(OP(=O)(O)O)cc1CC(F)(F)F + O (water) ⇌ O=P(O)(O)Oc1cccc(CC(F)(F)F)c1 + O[N+](=O)[O-] (nitric acid) | reverse of the nitration of the aromatic ring with nitric acid | 26.2 | 24.2 |
| O=P(O)(O)O (phosphoric acid) + Oc1cccc(CC(F)(F)F)c1 ⇌ O=P(O)(O)Oc1cccc(CC(F)(F)F)c1 + O (water) | reverse of the hydrolysis of the phosphate | 1.0 | 2.3 |
| O=P(O)(O)Oc1cc(CC(F)(F)F)ccc1Cl + Cl (hydrogen chloride) ⇌ O=P(O)(O)Oc1cccc(CC(F)(F)F)c1 + ClCl (chlorine) | reverse of the chlorination of the aromatic ring | 27.4 | 26.4 |
| O=P(O)(O)Oc1cccc(C(Cl)C(F)(F)F)c1 + Cl (hydrogen chloride) ⇌ O=P(O)(O)Oc1cccc(CC(F)(F)F)c1 + ClCl (chlorine) | reverse of the chlorination of a saturated carbon | 23.6 | 22.7 |
| CCCc1cccs1 + ClCc1ccccc1 (chloromethylbenzene) ⇌ ClC(CCc1cccs1)c1ccccc1 + C (methane) | reverse of the exchange of groups with methane | -7.0 | -3.5 |
| OC(CCc1cccs1)c1ccccc1 + Cl (hydrogen chloride) ⇌ ClC(CCc1cccs1)c1ccccc1 + O (water) | reverse of the exchange of chlorine for hydroxyl | -4.7 | -5.0 |
| ClC(Cc1cccs1)C(Cl)c1ccccc1 + Cl (hydrogen chloride) ⇌ ClC(CCc1cccs1)c1ccccc1 + ClCl (chlorine) | reverse of the chlorination of a saturated carbon | 28.5 | 27.6 |
| Clc1ccsc1CCC(Cl)c1ccccc1 + Cl (hydrogen chloride) ⇌ ClC(CCc1cccs1)c1ccccc1 + ClCl (chlorine) | reverse of the chlorination of the aromatic ring | 28.6 | 27.7 |
| CNc1ccc(CN)cc1C(Cl)c1nccs1 + Cl (hydrogen chloride) ⇌ CNc1ccc(CN)cc1Cc1nccs1 + ClCl (chlorine) | reverse of the chlorination of a saturated carbon | 26.1 | 25.3 |
| CNc1ccc(CN)c(Cl)c1Cc1nccs1 + Cl (hydrogen chloride) ⇌ CNc1ccc(CN)cc1Cc1nccs1 + ClCl (chlorine) | reverse of the chlorination of the aromatic ring | 30.8 | 29.7 |
| CNc1ccc(CN)cc1C + Cc1nccs1 ⇌ CNc1ccc(CN)cc1Cc1nccs1 + C (methane) | reverse of the exchange of groups with methane | -5.5 | -1.6 |
| CNc1ccc(CN)cc1Cc1ncc(Cl)s1 + Cl (hydrogen chloride) ⇌ CNc1ccc(CN)cc1Cc1nccs1 + ClCl (chlorine) | reverse of the chlorination of the aromatic ring | 24.2 | 23.6 |
| CN(C)c1cc(C(=O)OCCl)no1 + Cl (hydrogen chloride) ⇌ COC(=O)c1cc(N(C)C)on1 + ClCl (chlorine) | reverse of the chlorination of a saturated carbon | 27.8 | 26.9 |
| COC(=O)c1cc(N(C)CCl)on1 + Cl (hydrogen chloride) ⇌ COC(=O)c1cc(N(C)C)on1 + ClCl (chlorine) | reverse of the chlorination of a saturated carbon | 31.2 | 30.2 |
| COC=O (methyl formate) + Cc1cc(N(C)C)on1 ⇌ COC(=O)c1cc(N(C)C)on1 + C (methane) | reverse of the exchange of groups with methane | -3.8 | -1.5 |
| COC(=O)c1noc(N(C)C)c1Cl + Cl (hydrogen chloride) ⇌ COC(=O)c1cc(N(C)C)on1 + ClCl (chlorine) | reverse of the chlorination of the aromatic ring | 20.8 | 20.1 |
| CC=NCCC + CCN (ethylamine) ⇌ CCCN=CCCN + C (methane) | reverse of the exchange of groups with methane | -4.1 | -1.4 |
| CC(Cl)CN=CCCN + Cl (hydrogen chloride) ⇌ CCCN=CCCN + ClCl (chlorine) | reverse of the chlorination of a saturated carbon | 31.0 | 30.3 |
| CCCN=CCC(N)Cl + Cl (hydrogen chloride) ⇌ CCCN=CCCN + ClCl (chlorine) | reverse of the chlorination of a saturated carbon | 33.6 | 33.6 |
| CCCNCCCN ⇌ CCCN=CCCN + [H][H] (hydrogen) | reverse of the hydrogenation of the C=N bond | 18.1 | 9.5 |
| C=C1CCCC1P(=O)(O)O + O (water) ⇌ O=P(O)(O)C1CCCC1CO | reverse of the loss of water | -10.9 | 0.5 |
| CC1CCCC1P(=O)(O)O + CO (methanol) ⇌ O=P(O)(O)C1CCCC1CO + C (methane) | reverse of the exchange of groups with methane | -9.8 | -6.8 |
| O=P(O)(O)C1CCCC1(Cl)CO + Cl (hydrogen chloride) ⇌ O=P(O)(O)C1CCCC1CO + ClCl (chlorine) | reverse of the chlorination of a saturated carbon | 32.4 | 30.3 |
| O=P(O)(O)C1CC(Cl)CC1CO + Cl (hydrogen chloride) ⇌ O=P(O)(O)C1CCCC1CO + ClCl (chlorine) | reverse of the chlorination of a saturated carbon | 30.6 | 29.3 |
| CC(C)c1cccc(OCF)c1[N+](=O)[O-] + O (water) ⇌ CC(C)c1cccc(OCF)c1 + O[N+](=O)[O-] (nitric acid) | reverse of the nitration of the aromatic ring with nitric acid | 24.4 | 23.1 |
| CC(C)c1ccc(Cl)c(OCF)c1 + Cl (hydrogen chloride) ⇌ CC(C)c1cccc(OCF)c1 + ClCl (chlorine) | reverse of the chlorination of the aromatic ring | 27.4 | 26.8 |
| CC(C)c1cc(Cl)cc(OCF)c1 + Cl (hydrogen chloride) ⇌ CC(C)c1cccc(OCF)c1 + ClCl (chlorine) | reverse of the chlorination of the aromatic ring | 29.4 | 28.8 |
| CC(C)c1cccc(OC(F)Cl)c1 + Cl (hydrogen chloride) ⇌ CC(C)c1cccc(OCF)c1 + ClCl (chlorine) | reverse of the chlorination of a saturated carbon | 29.4 | 28.5 |
| CSC1(Cl)CCC(NC(C)=O)C1 + Cl (hydrogen chloride) ⇌ CSC1CCC(NC(C)=O)C1 + ClCl (chlorine) | reverse of the chlorination of a saturated carbon | 30.8 | 30.0 |
| CC(=O)NC1CCC(SCCl)C1 + Cl (hydrogen chloride) ⇌ CSC1CCC(NC(C)=O)C1 + ClCl (chlorine) | reverse of the chlorination of a saturated carbon | 27.2 | 26.3 |
| CC (ethane) + CSC1CCC(NC=O)C1 ⇌ CSC1CCC(NC(C)=O)C1 + C (methane) | reverse of the exchange of groups with methane | -8.9 | -8.6 |
| CC(=O)NC1CCC(S(C)=O)C1 + O (water) ⇌ CSC1CCC(NC(C)=O)C1 + OO (hydrogen peroxide) | reverse of the oxidation of the sulfur atom with hydrogen peroxide | 56.9 | 54.6 |